Computed positions (Å), a relaxed molecule. Atoms in the order of the SMILES, hydrogens last

# CC#C/C=C(/C)N(C)C

atom x y z
C1 -1.409 -1.714 3.399
C2 -0.774 -1.558 2.094
C3 -0.250 -1.387 1.016
C4 0.432 -1.310 -0.231
C5 0.588 -0.260 -1.079
C6 1.486 -0.452 -2.272
N7 -0.041 0.972 -1.012
C8 0.718 2.151 -1.383
C9 -1.005 1.233 0.038
H10 -2.220 -0.997 3.522
H11 -1.825 -2.714 3.512
H12 -0.693 -1.555 4.204
H13 0.918 -2.227 -0.534
H14 1.731 -1.505 -2.381
H15 0.998 -0.110 -3.185
H16 2.421 0.096 -2.164
H17 1.279 1.985 -2.296
H18 0.025 2.972 -1.557
H19 1.417 2.457 -0.594
H20 -1.563 2.128 -0.233
H21 -1.696 0.401 0.119
H22 -0.540 1.393 1.015

Bonds of each atom but hydrogen, with their lengths:
C1: C2 1.460, H10 1.089, H11 1.089, H12 1.089
C2: C1 1.460, C3 1.211
C3: C2 1.211, C4 1.423
C4: C3 1.423, C5 1.359, H13 1.081
C5: C4 1.359, C6 1.505, N7 1.385
C6: C5 1.505, H14 1.087, H15 1.090, H16 1.089
N7: C5 1.385, C8 1.450, C9 1.449
C8: N7 1.450, H17 1.084, H18 1.088, H19 1.098
C9: N7 1.449, H20 1.089, H21 1.085, H22 1.094

Angles: C1–C2–C3 178°, C2–C3–C4 174°, C3–C4–C5 130°, C4–C5–C6 118°, C4–C5–N7 127°, C6–C5–N7 115°, C5–N7–C8 118°, C5–N7–C9 120°, C8–N7–C9 113°

C4=C5 Z: C3 and N7 on the same side